**Deprotonation enthalpy by substituent (calculated, isolated molecules, 298.15 K, machine-learned potential, ±0.6 kcal/mol)**

| substituent | molecule | product | deprotonation enthalpy (kcal/mol) |
| --- | --- | --- | --- |
| 4-cyanophenyl | N#Cc1ccc(CC(=O)NCB(O)O)cc1 | N#Cc1ccc([CH-]C(=O)NCB(O)O)cc1 | 335.8 |
| 4-fluorophenyl | O=C(Cc1ccc(F)cc1)NCB(O)O | O=C([CH-]c1ccc(F)cc1)NCB(O)O | 346.0 |
| methylthio | CSCC(=O)NCB(O)O | CS[CH-]C(=O)NCB(O)O | 352.5 |
| 4-methoxyphenyl | COc1ccc(CC(=O)NCB(O)O)cc1 | COc1ccc([CH-]C(=O)NCB(O)O)cc1 | 355.0 |
| oxiranyl | O=C(CC1CO1)NCB(O)O | O=C([CH-]C1CO1)NCB(O)O | 355.2 |
| propargyl | C#CCCC(=O)NCB(O)O | C#CC[CH-]C(=O)NCB(O)O | 359.1 |
| acetoxy | CC(=O)OCC(=O)NCB(O)O | CC(=O)O[CH-]C(=O)NCB(O)O | 361.4 |
| H | CC(=O)NCB(O)O | [CH2-]C(=O)NCB(O)O | 364.1 |